Bonds broken and formed (calculated, gas phase, 298.15 K, bond dissociation enthalpies in kJ/mol, ±2 kJ/mol)

CC(C)c1cccc(C(=O)CS)c1 + hydrogen, [H][H] -> CCc1cccc(C(=O)CS)c1 + methane, C; broken C-C in CC(C)c1cccc(C(=O)CS)c1 321.4, H-H in hydrogen, [H][H] 435.4; formed C-H in CCc1cccc(C(=O)CS)c1 366.5, C-H in methane, C 438.0; ΔH 756.8 - 804.5 = -47.7 kJ/mol

COC(=O)CNC(=O)c1cccc(C)c1 + hydrogen bromide, Br -> COC(=O)CNBr + Cc1cccc(C=O)c1; broken N-C in COC(=O)CNC(=O)c1cccc(C)c1 404.8, Br-H in hydrogen bromide, Br 364.7; formed N-Br in COC(=O)CNBr 206.4, C-H in Cc1cccc(C=O)c1 379.9; ΔH 769.5 - 586.3 = 183.2 kJ/mol

FCC1=CCC1 + ammonia, N -> NC1=CCC1 + fluoromethane, CF; broken C-C in FCC1=CCC1 435.9, N-H in ammonia, N 448.6; formed C-N in NC1=CCC1 443.3, C-H in fluoromethane, CF 422.7; ΔH 884.5 - 866.0 = 18.5 kJ/mol